# Calculated electron affinities of radicals (gas phase, 298.15 K, ±0.4 kcal/mol)

radical	anion	electron affinity (kcal/mol)
[C]#CC=NCCC#N	[C-]#CC=NCCC#N	92.3
C#CC=NC[CH]C#N	C#CC=NC[CH-]C#N	42.5
[C]#CC=NCCO	[C-]#CC=NCCO	87.9
C#CC=NCC[O]	C#CC=NCC[O-]	52.4
[C]#CC=NCF	[C-]#CC=NCF	88.4
[C]#CCC=NC	[C-]#CCC=NC	70.4
[C]#CCC=NCC=O	[C-]#CCC=NCC=O	75.6
C#CCC=N[CH]C=O	C#CCC=N[CH-]C=O	48.3